Calculated bond strengths (gas phase, 298.15 K, some bonds left out, from a machine-learned potential, ±2 kJ/mol):

CSSC[SiH3]:

bond: radicals formed, bond dissociation enthalpy (kJ/mol)
- C-S: CS[S] + [CH2][SiH3], 235
- C-S: methyl radical ([CH3]) + [SiH3]CS[S], 243
- S-S: C[S] + [SiH3]C[S], 260
- C-Si: [CH2]SSC + [SiH3], 336
- C-H: CSS[CH][SiH3] + hydrogen atom ([H]), 377
- Si-H: CSSC[SiH2] + hydrogen atom ([H]), 384
- C-H: [CH2]SSC[SiH3] + hydrogen atom ([H]), 398

CC(C)(C)COC(=O)CC#N:

- C-C: CC(C)(C)CO[C]=O + [CH2]C#N, 348
- C-C: methyl radical ([CH3]) + C[C](C)COC(=O)CC#N, 368
- C-C: tert-butyl radical (C[C](C)C) + [CH2]OC(=O)CC#N, 373
- C-H: CC(C)(C)COC(=O)[CH]C#N + hydrogen atom ([H]), 380
- C-O: [CH2]C(C)(C)C + N#CCC([O])=O, 393
- C-H: CC(C)(C)[CH]OC(=O)CC#N + hydrogen atom ([H]), 416
- C-O: CC(C)(C)C[O] + N#CC[C]=O, 423
- C-H: [CH2]C(C)(C)COC(=O)CC#N + hydrogen atom ([H]), 430
- C-C: [CH2]C(=O)OCC(C)(C)C + [C]#N, 476

CN(C)C1NC1C1CCC1:

- C-N: methyl radical ([CH3]) + C[N]C1NC1C1CCC1, 316
- C-N: C[N]C + [CH]1NC1C1CCC1, 373
- C-H: [CH2]N(C)C1NC1C1CCC1 + hydrogen atom ([H]), 392
- N-H: CN(C)C1[N]C1C1CCC1 + hydrogen atom ([H]), 406
- C-H: CN(C)C1NC1[C]1CCC1 + hydrogen atom ([H]), 406
- C-C: CN(C)C1[CH]N1 + [CH]1CCC1, 411
- C-H: CN(C)[C]1NC1C1CCC1 + hydrogen atom ([H]), 413
- C-H: CN(C)C1NC1C1C[CH]C1 + hydrogen atom ([H]), 420
- C-H: CN(C)C1NC1C1[CH]CC1 + hydrogen atom ([H]), 423
- C-H: CN(C)C1N[C]1C1CCC1 + hydrogen atom ([H]), 431

CSC1Cc2ccccc2CCC1(Br)CC(O)(CO)P(C)C:

- C-P: CSC1Cc2ccccc2CCC1(Br)C[C](O)CO + C[P]C, 255
- C-Br: CSC1Cc2ccccc2CC[C]1CC(O)(CO)P(C)C + bromine atom ([Br]), 270
- C-S: methyl radical ([CH3]) + CP(C)C(O)(CO)CC1(Br)CCc2ccccc2CC1[S], 303
- C-C: CSC1Cc2ccccc2CCC1(Br)C[C](O)P(C)C + [CH2]O, 308
- C-P: C[P]C(O)(CO)CC1(Br)CCc2ccccc2CC1SC + methyl radical ([CH3]), 312
- C-C: [CH2]C1(Br)CCc2ccccc2CC1SC + CP(C)[C](O)CO, 317
- C-C: CSC1Cc2ccccc2CC[C]1Br + [CH2]C(O)(CO)P(C)C, 334
- C-O: CSC1Cc2ccccc2CCC1(Br)C[C](CO)P(C)C + hydroxyl radical ([OH]), 368
- C-H: CS[C]1Cc2ccccc2CCC1(Br)CC(O)(CO)P(C)C + hydrogen atom ([H]), 374
- C-H: CSC1Cc2ccccc2[CH]CC1(Br)CC(O)(CO)P(C)C + hydrogen atom ([H]), 383
- C-H: CSC1[CH]c2ccccc2CCC1(Br)CC(O)(CO)P(C)C + hydrogen atom ([H]), 386
- C-O: [CH2]C(O)(CC1(Br)CCc2ccccc2CC1SC)P(C)C + hydroxyl radical ([OH]), 391
- C-H: CSC1Cc2ccccc2CCC1(Br)CC(O)([CH]O)P(C)C + hydrogen atom ([H]), 391
- C-H: CSC1Cc2ccccc2CCC1(Br)[CH]C(O)(CO)P(C)C + hydrogen atom ([H]), 394
- O-H: CSC1Cc2ccccc2CCC1(Br)CC([O])(CO)P(C)C + hydrogen atom ([H]), 396
- C-H: [CH2]SC1Cc2ccccc2CCC1(Br)CC(O)(CO)P(C)C + hydrogen atom ([H]), 397
- C-H: [CH2]P(C)C(O)(CO)CC1(Br)CCc2ccccc2CC1SC + hydrogen atom ([H]), 407
- O-H: CSC1Cc2ccccc2CCC1(Br)CC(O)(C[O])P(C)C + hydrogen atom ([H]), 434
- C-H: CSC1Cc2[c]cccc2CCC1(Br)CC(O)(CO)P(C)C + hydrogen atom ([H]), 472
- C-H: CSC1Cc2ccc[c]c2CCC1(Br)CC(O)(CO)P(C)C + hydrogen atom ([H]), 472
- C-H: CSC1Cc2cc[c]cc2CCC1(Br)CC(O)(CO)P(C)C + hydrogen atom ([H]), 473
- C-H: CSC1Cc2c[c]ccc2CCC1(Br)CC(O)(CO)P(C)C + hydrogen atom ([H]), 473

O=CCOCCl:

- C-O: [CH2]C=O + [O]CCl, 319
- C-C: formyl radical ([CH]=O) + [CH2]OCCl, 333
- C-Cl: [CH2]OCC=O + chlorine atom ([Cl]), 348
- C-O: [O]CC=O + [CH2]Cl, 360
- C-H: O=C[CH]OCCl + hydrogen atom ([H]), 360
- C-H: O=[C]COCCl + hydrogen atom ([H]), 372
- C-H: O=CCO[CH]Cl + hydrogen atom ([H]), 406

COC1CCCC(NNC(F)(F)F)N1:

- C-N: COC1CCC[CH]N1 + [NH]NC(F)(F)F, 297
- N-N: COC1CCCC([NH])N1 + [NH]C(F)(F)F, 298
- C-N: COC1CCCC(N[NH])N1 + F[C](F)F, 343
- N-H: COC1CCCC(N[N]C(F)(F)F)N1 + hydrogen atom ([H]), 347
- C-O: methyl radical ([CH3]) + [O]C1CCCC(NNC(F)(F)F)N1, 355
- C-O: methoxy radical (C[O]) + FC(F)(F)NNC1CCC[CH]N1, 356
- N-H: COC1CCCC([N]NC(F)(F)F)N1 + hydrogen atom ([H]), 357
- C-H: COC1CCC[C](NNC(F)(F)F)N1 + hydrogen atom ([H]), 396
- N-H: COC1CCCC(NNC(F)(F)F)[N]1 + hydrogen atom ([H]), 396
- C-H: CO[C]1CCCC(NNC(F)(F)F)N1 + hydrogen atom ([H]), 397
- C-H: [CH2]OC1CCCC(NNC(F)(F)F)N1 + hydrogen atom ([H]), 405
- C-H: COC1C[CH]CC(NNC(F)(F)F)N1 + hydrogen atom ([H]), 413
- C-H: COC1CC[CH]C(NNC(F)(F)F)N1 + hydrogen atom ([H]), 420
- C-H: COC1[CH]CCC(NNC(F)(F)F)N1 + hydrogen atom ([H]), 422
- C-F: COC1CCCC(NN[C](F)F)N1 + fluorine atom ([F]), 528

O=C(O)c1ccc(-c2cccs2)[nH]1:

- N-H: O=C(O)C1=CC=C(c2cccs2)[N]1 + hydrogen atom ([H]), 370
- O-H: [O]C(=O)c1ccc(-c2cccs2)[nH]1 + hydrogen atom ([H]), 457
- C-O: O=[C]c1ccc(-c2cccs2)[nH]1 + hydroxyl radical ([OH]), 459
- C-H: O=C(O)c1ccc(-c2[c]ccs2)[nH]1 + hydrogen atom ([H]), 482
- C-H: O=C(O)c1ccc(-c2c[c]cs2)[nH]1 + hydrogen atom ([H]), 484
- C-C: O=[C]O + [c]1ccc(-c2cccs2)[nH]1, 493
- C-H: O=C(O)c1ccc(-c2cc[c]s2)[nH]1 + hydrogen atom ([H]), 494
- C-H: O=C(O)c1c[c]c(-c2cccs2)[nH]1 + hydrogen atom ([H]), 501
- C-H: O=C(O)c1[c]cc(-c2cccs2)[nH]1 + hydrogen atom ([H]), 504
- C-C: O=C(O)c1cc[c][nH]1 + [c]1cccs1, 549